## Proton affinities (computed, gas phase, 298.15 K, from a machine-learned potential, ±0.019 eV)

### FCc1cc(F)no1

| ion formed | atom | proton affinity (eV) |
| --- | --- | --- |
| FCc1cc(F)[nH+]o1 | N | 8.440 |

### FCc1ccno1

| ion formed | atom | proton affinity (eV) |
| --- | --- | --- |
| FCc1cc[nH+]o1 | N | 8.746 |

### Fc1cc(Br)on1

| ion formed | atom | proton affinity (eV) |
| --- | --- | --- |
| Fc1cc(Br)o[nH+]1 | N | 8.368 |

### Fc1cc(S)no1

| ion formed | atom | proton affinity (eV) |
| --- | --- | --- |
| Fc1cc(S)[nH+]o1 | N | 8.606 |
| Fc1cc([SH2+])no1 | S | 7.378 |